Computed bond lengths and angles of CC[P@](C)n1cnc(C(N)=O)n1 (isolated molecules, atoms numbered as in the SMILES, hydrogens last)

| bond | length (Å) |
| --- | --- |
| C1-C2 | 1.524 |
| C2-P3 | 1.830 |
| P3-C4 | 1.824 |
| P3-N5 | 1.754 |
| N5:C6 | 1.351 |
| C6:N7 | 1.314 |
| N7:C8 | 1.367 |
| C8-C9 | 1.494 |
| C9-N10 | 1.353 |
| C9=O11 | 1.213 |
| C8:N12 | 1.318 |
| N12:N5 | 1.360 |

| angle | value (degrees) |
| --- | --- |
| C1-C2-P3 | 112.2 |
| C2-P3-C4 | 100.0 |
| C2-P3-N5 | 98.1 |
| C4-P3-N5 | 98.6 |
| P3-N5-C6 | 127.5 |
| P3-N5-N12 | 123.5 |
| C6-N5-N12 | 109.0 |
| N5-C6-N7 | 111.0 |
| C6-N7-C8 | 102.3 |
| N7-C8-C9 | 122.4 |
| N7-C8-N12 | 115.1 |
| C9-C8-N12 | 122.5 |
| C8-C9-N10 | 112.4 |
| C8-C9-O11 | 122.9 |